Calculated proton affinities (gas phase, 298.15 K, ±2 kJ/mol)

**CC(N)([SiH3])C#N**

ion formed: atom; proton affinity (kJ/mol)
CC([NH3+])([SiH3])C#N: N; 853
CC(N)([SiH3])C#[NH+]: N; 810

**[SiH3]c1cc(Cc2ccccc2)on1**

[SiH3]c1cc(Cc2ccccc2)o[nH+]1: N; 899

**C#CCC(N)CC(N)=O**

C#CCC([NH3+])CC(N)=O: N; 968

**O=C1NC(=O)C(CF)C1[SiH3]**

O=C1NC(=[OH+])C([SiH3])C1CF: O; 830
O=C1NC(=[OH+])C(CF)C1[SiH3]: O; 829

**O=C1CC(O)CCN1c1ccccc1**

OC1CCN(c2ccccc2)C(=[OH+])C1: O; 947
O=C1CC([OH2+])CCN1c1ccccc1: O; 802